Acidities of NC(O)C(=O)CO (calculated, isolated molecules, 298.15 K, machine-learned potential, ±1.8 kJ/mol)

{"ion_formed": "NC(O)C(=O)[CH-]O", "atom": "C", "deprotonation_enthalpy_kj_per_mol": 1467.4}
{"ion_formed": "NC(O)C(=O)C[O-]", "atom": "O", "deprotonation_enthalpy_kj_per_mol": 1472.2}
{"ion_formed": "NC([O-])C(=O)CO", "atom": "O", "deprotonation_enthalpy_kj_per_mol": 1475.8}
{"ion_formed": "N[C-](O)C(=O)CO", "atom": "C", "deprotonation_enthalpy_kj_per_mol": 1488.3}
{"ion_formed": "[NH-]C(O)C(=O)CO", "atom": "N", "deprotonation_enthalpy_kj_per_mol": 1525.4}